Computed positions (Å) and forces (eV/Å, ±0.009), distorted molecules. Atoms in the order of the SMILES, hydrogens last

## C=CC[C@](N)(C#N)Cc1ccc(C)cc1

Energy above the relaxed shape: 5.257 eV

atom,x (Å),y (Å),z (Å),Fx (eV/Å),Fy (eV/Å),Fz (eV/Å)
C1,0.672,1.796,-4.257,-2.802,1.442,5.723
C2,0.255,2.294,-3.002,1.906,-0.335,-3.859
C3,-0.947,1.854,-2.335,-3.380,1.161,0.062
C4,-0.722,1.259,-0.926,-1.163,-1.216,-0.635
N5,-2.034,0.884,-0.417,-1.025,0.147,1.697
C6,-0.078,2.258,-0.072,-2.604,-4.807,-3.684
N7,0.476,3.034,0.490,3.231,4.835,3.628
C8,0.102,-0.088,-1.097,0.839,2.383,1.056
C9,0.375,-0.755,0.222,-9.033,-3.516,-6.438
C10,1.160,-0.422,1.121,10.754,5.653,6.610
C11,1.418,-0.996,2.387,-6.030,-2.086,-5.866
C12,0.536,-2.092,2.638,15.980,6.000,16.201
C13,0.707,-2.717,4.043,-1.368,0.213,-0.475
C14,-0.258,-2.366,1.868,-18.688,-7.524,-14.990
C15,-0.560,-1.720,0.611,0.216,-1.778,-0.301
H16,1.465,2.177,-4.731,2.871,1.337,-1.596
H17,0.117,1.054,-4.706,-1.059,-1.523,-0.888
H18,0.768,3.126,-2.536,0.358,-0.100,-0.108
H19,-1.740,2.773,-2.265,1.938,-1.748,0.224
H20,-1.543,1.172,-2.987,0.657,-0.075,0.774
H21,-2.643,1.728,-0.256,0.977,-1.215,-0.133
H22,-1.948,0.357,0.500,-0.127,1.043,-1.485
H23,1.040,0.280,-1.500,0.242,-0.425,-0.527
H24,-0.469,-0.685,-1.790,0.051,-0.282,-0.132
H25,1.915,0.422,0.812,-1.281,-1.339,0.792
H26,2.126,-0.720,2.971,4.401,1.912,3.679
H27,1.724,-2.698,4.350,0.893,0.140,0.217
H28,0.411,-3.759,3.991,-0.240,-0.130,0.234
H29,0.102,-2.180,4.828,0.480,-0.545,-0.945
H30,-1.041,-3.240,2.068,1.682,1.652,-0.172
H31,-1.369,-2.127,-0.096,1.322,0.729,1.338

## Cc1ccc(/C=C/B(O)O)cc1

Energy above the relaxed shape: 3.727 eV

atom,x (Å),y (Å),z (Å),Fx (eV/Å),Fy (eV/Å),Fz (eV/Å)
C1,-2.300,-3.509,0.353,0.969,-2.141,1.009
C2,-1.413,-2.316,0.172,-0.979,1.967,8.237
C3,-0.845,-1.737,-0.893,-3.634,-4.856,-3.368
C4,-0.259,-0.572,-0.906,2.998,3.640,-2.484
C5,0.025,0.148,0.227,-0.841,-2.377,1.430
C6,0.849,1.255,0.267,0.323,2.816,0.982
C7,1.312,1.973,-0.723,1.907,1.596,-2.424
B8,2.179,3.318,-0.613,-6.226,-5.276,11.054
O9,2.291,3.969,0.662,-1.545,-2.737,-0.514
O10,2.756,3.885,-1.470,5.475,4.047,-14.551
C11,-0.393,-0.342,1.472,-3.052,-3.937,-0.858
C12,-1.237,-1.561,1.539,2.689,1.356,-5.187
H13,-2.099,-4.158,1.328,-0.345,2.020,-1.436
H14,-3.389,-3.334,0.306,0.658,-0.019,-0.305
H15,-1.923,-4.247,-0.338,-0.747,-0.374,-0.945
H16,-1.189,-2.281,-1.836,1.179,0.950,0.773
H17,0.146,-0.222,-1.900,-0.563,-0.188,1.271
H18,0.947,1.778,1.195,0.167,-0.247,0.931
H19,1.214,1.582,-1.740,-0.115,0.025,-0.003
H20,2.806,4.738,0.618,0.999,1.432,-0.212
H21,2.628,3.490,-2.495,0.635,1.614,4.366
H22,-0.148,0.171,2.344,0.365,0.793,1.320
H23,-1.580,-2.043,2.412,-0.316,-0.101,0.912

## C/N=C(\C[N+](=O)[O-])OC

Energy above the relaxed shape: 6.584 eV

atom,x (Å),y (Å),z (Å),Fx (eV/Å),Fy (eV/Å),Fz (eV/Å)
C1,-0.903,-1.851,-0.551,-14.532,5.806,-2.867
N2,-1.079,-0.535,0.172,3.964,2.671,-1.978
C3,-0.093,0.445,-0.144,-7.333,-11.394,0.339
C4,0.975,0.259,-0.981,2.638,-6.763,-2.919
N5,2.174,-0.188,-0.193,5.735,1.501,-0.010
O6,3.398,0.522,-0.646,-5.181,-3.119,2.009
O7,2.179,-1.048,0.707,-0.425,2.265,-2.501
O8,-0.065,1.532,0.316,-1.929,9.333,7.727
C9,-1.114,1.747,1.630,-1.667,4.730,-12.190
H10,-0.150,-2.282,-0.393,11.202,-6.086,2.308
H11,-1.812,-2.478,-0.071,2.149,1.109,-1.335
H12,-1.157,-1.828,-1.758,0.718,0.183,2.944
H13,0.810,-0.649,-1.720,0.306,1.940,1.260
H14,1.232,1.095,-1.469,1.271,2.829,-1.815
H15,-0.998,2.688,1.931,1.216,3.557,1.032
H16,-1.120,1.085,2.233,1.153,-8.734,7.473
H17,-2.076,1.662,1.069,0.713,0.169,0.522